Calculated vibrations (gas phase, harmonic):

**CC(=O)N[C@H]1CN(C(F)(F)F)CCO1, C7H11F3N2O2**

Harmonic vibrations (cm^-1): 25, 37, 51, 66, 104, 109, 193, 213, 259, 293, 317, 348, 359, 376, 440, 466, 487, 529, 560, 602, 614, 637, 655, 718, 819, 887, 916, 970, 1007, 1018, 1023, 1061, 1091, 1104, 1139, 1154, 1166, 1196, 1205, 1251, 1263, 1279, 1293, 1326, 1348, 1370, 1393, 1406, 1407, 1420, 1441, 1480, 1492, 1495, 1502, 1510, 1545, 1746, 3002, 3006, 3028, 3035, 3060, 3128, 3130, 3145, 3147, 3150, 3656
Zero-point energy: 512.4 kJ/mol
Entropy at 298.15 K (vibrations below 60 cm^-1 counted as 60): 490.6 J/(mol K)
Rotational constants (GHz): 1.211, 0.385, 0.322

**CN(/C=C/Cl)C[C@H]1CO1, C6H10ClNO**

Harmonic vibrations (cm^-1): 43, 79, 119, 166, 179, 239, 263, 304, 337, 366, 475, 485, 569, 749, 792, 853, 873, 901, 945, 955, 980, 1097, 1103, 1135, 1156, 1161, 1174, 1226, 1246, 1287, 1306, 1345, 1354, 1408, 1455, 1462, 1475, 1493, 1520, 1534, 1678, 2999, 3042, 3087, 3095, 3112, 3133, 3141, 3176, 3208, 3244
Zero-point energy: 409.9 kJ/mol
Entropy at 298.15 K (vibrations below 60 cm^-1 counted as 60): 411.7 J/(mol K)
Rotational constants (GHz): 3.185, 0.554, 0.524

**C#C[C@](Cl)(/C=N/O)c1nc(N)co1, C7H6ClN3O2**

Harmonic vibrations (cm^-1): 33, 56, 92, 118, 133, 153, 188, 206, 265, 265, 348, 358, 392, 401, 426, 449, 454, 499, 635, 663, 671, 673, 702, 715, 756, 774, 821, 926, 943, 992, 1020, 1059, 1113, 1142, 1231, 1262, 1285, 1378, 1410, 1438, 1587, 1641, 1681, 1699, 2190, 3178, 3310, 3465, 3567, 3670, 3838
Zero-point energy: 336.6 kJ/mol
Entropy at 298.15 K (vibrations below 60 cm^-1 counted as 60): 473.4 J/(mol K)
Rotational constants (GHz): 0.969, 0.498, 0.423

**C#C[C@](Cl)(/C=N\O)c1nc(N)co1, C7H6ClN3O2**

Harmonic vibrations (cm^-1): 46, 72, 90, 100, 139, 171, 186, 205, 249, 288, 307, 372, 392, 424, 458, 465, 512, 587, 637, 662, 667, 670, 692, 722, 754, 768, 851, 883, 946, 972, 1015, 1054, 1111, 1145, 1162, 1261, 1324, 1369, 1381, 1408, 1595, 1644, 1679, 1694, 2187, 3220, 3309, 3465, 3566, 3668, 3840
Zero-point energy: 337.2 kJ/mol
Entropy at 298.15 K (vibrations below 60 cm^-1 counted as 60): 469.2 J/(mol K)
Rotational constants (GHz): 0.981, 0.569, 0.524

**CCc1cnn[nH]1, C4H7N3**

Harmonic vibrations (cm^-1): 41, 156, 210, 328, 398, 576, 644, 709, 723, 788, 846, 978, 993, 1057, 1072, 1091, 1099, 1132, 1229, 1284, 1317, 1371, 1388, 1422, 1458, 1496, 1508, 1513, 1624, 3044, 3046, 3097, 3123, 3133, 3276, 3664
Zero-point energy: 304.1 kJ/mol
Entropy at 298.15 K (vibrations below 60 cm^-1 counted as 60): 337.3 J/(mol K)
Rotational constants (GHz): 7.144, 1.907, 1.657

**COC[SiH2]O, C2H8O2Si**

Harmonic vibrations (cm^-1): 64, 86, 158, 233, 264, 322, 389, 568, 702, 738, 823, 861, 927, 950, 964, 990, 1157, 1184, 1210, 1237, 1329, 1469, 1488, 1498, 1516, 2248, 2274, 2972, 3000, 3014, 3060, 3138, 3883
Zero-point energy: 267.5 kJ/mol
Entropy at 298.15 K (vibrations below 60 cm^-1 counted as 60): 354.6 J/(mol K)
Rotational constants (GHz): 9.289, 2.025, 1.787